**Isomers, computed (isolated molecules, 298.15 K, ±0.2 kcal/mol)**

C11H12N2O2:

isomer	relative enthalpy (kcal/mol)
C=CCC/N=C/c1ccc([N+](=O)[O-])cc1	0.0
C=CCC/N=C\c1ccc([N+](=O)[O-])cc1	6.4

C10H17NO3S:

isomer	relative enthalpy (kcal/mol)
CC(=O)N[C@H]1CC[C@@]2(S)OCCCO[C@@H]12	0.0
CC(=O)N[C@H]1CC[C@@]2(S)OCCCO[C@H]12	0.8
CC(=O)N[C@H]1CC[C@]2(S)OCCCO[C@@H]12	2.1
CC(=O)N[C@H]1CC[C@]2(S)OCCCO[C@H]12	2.5

C12H10F4O2:

isomer	relative enthalpy (kcal/mol)
O=C(/C=C/[C@H](O)CF)c1ccc(C(F)(F)F)cc1	0.0
O=C(/C=C\[C@H](O)CF)c1ccc(C(F)(F)F)cc1	1.1

C6H12N2O:

isomer	relative enthalpy (kcal/mol)
NC/C=C/C(=O)CCN	0.0
NC/C=C\C(=O)CCN	1.8

C9H17NO2:

isomer	relative enthalpy (kcal/mol)
CO[C@]12CCC[C@@H](NO)[C@H]1CC2	0.0
CO[C@]12CCC[C@H](NO)[C@H]1CC2	0.9
CO[C@]12CCC[C@@H](NO)[C@@H]1CC2	7.4
CO[C@]12CCC[C@H](NO)[C@@H]1CC2	8.4

C11H18ClN3O6:

isomer	relative enthalpy (kcal/mol)
COC(=O)[C@H](O)N1CN[C@H]2CC[C@@]2(CCO)[C@]1(Cl)[N+](=O)[O-]	0.0
COC(=O)[C@H](O)N1CN[C@H]2CC[C@@]2(CCO)[C@@]1(Cl)[N+](=O)[O-]	1.1
COC(=O)[C@H](O)N1CN[C@H]2CC[C@]2(CCO)[C@@]1(Cl)[N+](=O)[O-]	9.3
COC(=O)[C@H](O)N1CN[C@@H]2CC[C@@]2(CCO)[C@]1(Cl)[N+](=O)[O-]	10.5